## Conformers, computed (isolated molecules, atoms numbered as in the SMILES, hydrogens last, ±0.004 eV)

### CP(C)CSSCC(=O)O

| conformer | shape | ΔE (eV) |
| --- | --- | --- |
| 1 | C1-P2-C4-S5 -68°; P2-C4-S5-S6 -70°; C4-S5-S6-C7 88°; S5-S6-C7-C8 54°; S6-C7-C8-O9 -104° | 0.000 |
| 2 | C1-P2-C4-S5 -56°; P2-C4-S5-S6 165°; C4-S5-S6-C7 -90°; S5-S6-C7-C8 77°; S6-C7-C8-O9 -92° | 0.014 |
| 3 | C1-P2-C4-S5 -45°; P2-C4-S5-S6 -149°; C4-S5-S6-C7 97°; S5-S6-C7-C8 -72°; S6-C7-C8-O9 -5° | 0.026 |
| 4 | C1-P2-C4-S5 -177°; P2-C4-S5-S6 -166°; C4-S5-S6-C7 -87°; S5-S6-C7-C8 82°; S6-C7-C8-O9 -92° | 0.053 |

### C=Cc1ccc2cc(CCc3cnn[nH]3)ncc2c1

| conformer | shape | ΔE (eV) |
| --- | --- | --- |
| 1 | C1-C2-C3-C4 4°; C7-C8-C9-C10 -111°; C8-C9-C10-C11 -88°; C9-C10-C11-C12 -139°; hydrogen bond N15-H···N16 1.97 Å | 0.000 |
| 2 | C1-C2-C3-C4 -163°; C7-C8-C9-C10 -118°; C8-C9-C10-C11 -90°; C9-C10-C11-C12 -134°; hydrogen bond N15-H···N16 1.99 Å | 0.032 |
| 3 | C1-C2-C3-C4 -178°; C7-C8-C9-C10 -116°; C8-C9-C10-C11 -89°; C9-C10-C11-C12 -135°; hydrogen bond N15-H···N16 1.97 Å | 0.034 |
| 4 | C1-C2-C3-C4 3°; C7-C8-C9-C10 -136°; C8-C9-C10-C11 58°; C9-C10-C11-C12 98° | 0.045 |

### C#Cc1cc(CCO)on1

| conformer | shape | ΔE (eV) |
| --- | --- | --- |
| 1 | C4-C5-C6-C7 -97°; C5-C6-C7-O8 64°; C6-C7-O8-H17 -66° | 0.000 |
| 2 | C4-C5-C6-C7 -120°; C5-C6-C7-O8 -72°; C6-C7-O8-H17 58° | 0.001 |
| 3 | C4-C5-C6-C7 -111°; C5-C6-C7-O8 179°; C6-C7-O8-H17 177° | 0.037 |
| 4 | C4-C5-C6-C7 -82°; C5-C6-C7-O8 68°; C6-C7-O8-H17 -171° | 0.037 |
| 5 | C4-C5-C6-C7 -108°; C5-C6-C7-O8 -178°; C6-C7-O8-H17 -70° | 0.059 |

### C#CCC=C=CC1CC1

| conformer | shape | ΔE (eV) |
| --- | --- | --- |
| 1 | C2-C3-C4-C5 -123°; C5-C6-C7-C8 145° | 0.000 |
| 2 | C2-C3-C4-C5 122°; C5-C6-C7-C8 -76° | 0.005 |
| 3 | C2-C3-C4-C5 -122°; C5-C6-C7-C8 79° | 0.005 |

### CC(=O)CC(=N)OCCc1ccccc1

| conformer | shape | ΔE (eV) |
| --- | --- | --- |
| 1 | C1-C2-C4-C5 -69°; C2-C4-C5-N6 -87°; C4-C5-O7-C8 -172°; C5-O7-C8-C9 168°; O7-C8-C9-C10 -60° | 0.000 |
| 2 | C1-C2-C4-C5 -178°; C2-C4-C5-N6 -2°; C4-C5-O7-C8 179°; C5-O7-C8-C9 82°; O7-C8-C9-C10 -179°; hydrogen bond N6-H···O3 2.04 Å | 0.043 |
| 3 | C1-C2-C4-C5 176°; C2-C4-C5-N6 2°; C4-C5-O7-C8 178°; C5-O7-C8-C9 -76°; O7-C8-C9-C10 -53°; hydrogen bond N6-H···O3 2.03 Å | 0.049 |
| 4 | C1-C2-C4-C5 -179°; C2-C4-C5-N6 3°; C4-C5-O7-C8 -180°; C5-O7-C8-C9 -177°; O7-C8-C9-C10 -179°; hydrogen bond N6-H···O3 2.04 Å | 0.064 |
| 5 | C1-C2-C4-C5 -51°; C2-C4-C5-N6 -88°; C4-C5-O7-C8 -176°; C5-O7-C8-C9 177°; O7-C8-C9-C10 -179° | 0.069 |

### Cc1cc(CC(=O)c2cnc(C(C)(C)C)nn2)ccc1O

| conformer | shape | ΔE (eV) |
| --- | --- | --- |
| 1 | C3-C4-C5-C6 -100°; C4-C5-C6-O7 -98°; C5-C6-C8-C9 -166°; N10-C11-C12-C13 180°; C19-C20-O21-H40 0° | 0.000 |
| 2 | C3-C4-C5-C6 -102°; C4-C5-C6-O7 -99°; C5-C6-C8-C9 -166°; N10-C11-C12-C13 -179°; C19-C20-O21-H40 179° | 0.008 |
| 3 | C3-C4-C5-C6 73°; C4-C5-C6-O7 -100°; C5-C6-C8-C9 -168°; N10-C11-C12-C13 57°; C19-C20-O21-H40 -180° | 0.011 |
| 4 | C3-C4-C5-C6 -102°; C4-C5-C6-O7 -101°; C5-C6-C8-C9 -165°; N10-C11-C12-C13 -3°; C19-C20-O21-H40 0° | 0.017 |
| 5 | C3-C4-C5-C6 -105°; C4-C5-C6-O7 -103°; C5-C6-C8-C9 -166°; N10-C11-C12-C13 -5°; C19-C20-O21-H40 -180° | 0.025 |